Conformers (calculated, isolated molecules, atoms numbered as in the SMILES, hydrogens last, ±0.4 kJ/mol):

**C[C@@H]1CCc2ccccc2[C@@H]1/C=C/[C@H]1Cc2ncnnc2CN1**

conformer	shape	ΔE (kJ/mol)
1	C10-C11-C12-C13 -16°; C12-C13-C14-C15 116°	0.00
2	C10-C11-C12-C13 116°; C12-C13-C14-C15 119°	0.18
3	C10-C11-C12-C13 119°; C12-C13-C14-C15 -107°	2.48
4	C10-C11-C12-C13 -13°; C12-C13-C14-C15 -109°	2.91
5	C10-C11-C12-C13 117°; C12-C13-C14-C15 2°	4.10

**C[C@@H]1CCc2cnncc2O1**

conformer	shape	ΔE (kJ/mol)
1	differs in other angles	0.00
2	differs in other angles	3.95